Computed positions (Å), a relaxed molecule. Atoms in the order of the SMILES, hydrogens last

# C[S@](=O)[C@H](O)[C@H](O)CBr

| atom | x (Å) | y (Å) | z (Å) |
| --- | --- | --- | --- |
| C1 | 0.980 | 1.260 | 1.685 |
| S2 | -0.703 | 1.536 | 1.132 |
| O3 | -1.571 | 1.183 | 2.301 |
| C4 | -0.917 | -0.002 | 0.117 |
| O5 | -1.087 | -1.054 | 1.007 |
| C6 | 0.236 | -0.296 | -0.819 |
| O7 | 0.474 | 0.894 | -1.537 |
| C8 | -0.143 | -1.452 | -1.721 |
| Br9 | 1.320 | -1.834 | -2.948 |
| H10 | 1.069 | 0.244 | 2.064 |
| H11 | 1.145 | 1.975 | 2.487 |
| H12 | 1.664 | 1.451 | 0.862 |
| H13 | -1.826 | 0.210 | -0.459 |
| H14 | -1.528 | -0.658 | 1.784 |
| H15 | 1.107 | -0.587 | -0.224 |
| H16 | 1.101 | 0.693 | -2.240 |
| H17 | -1.000 | -1.205 | -2.341 |
| H18 | -0.320 | -2.356 | -1.150 |

Bonds of each atom but hydrogen, with their lengths:
C1: S2 1.793, H10 1.088, H11 1.087, H12 1.087
S2: C1 1.793, O3 1.498, C4 1.855
O3: S2 1.498
C4: S2 1.855, O5 1.388, C6 1.514, H13 1.097
O5: C4 1.388, H14 0.977
C6: C4 1.514, O7 1.410, C8 1.514, H15 1.094
O7: C6 1.410, H16 0.963
C8: C6 1.514, Br9 1.947, H17 1.086, H18 1.084
Br9: C8 1.947